Conformers (calculated, gas phase, atoms numbered as in the SMILES, hydrogens last, ±0.1 kcal/mol):

CCO/N=C\N(C(=O)c1cnno1)[C@@]1(Cl)CC[C@@H](C(F)F)CC1:

{"conformer": "1", "shape": "C1-C2-O3-N4 74°; C2-O3-N4-C5 -178°; N4-C5-N6-C7 -41°; C5-N6-C7-O8 145°; N6-C7-C9-C10 -35°; N6 on C14 equatorial; Cl15 on C14 axial; C19 on C18 axial", "relative_energy_kcal_per_mol": 0.00}
{"conformer": "2", "shape": "C1-C2-O3-N4 -178°; C2-O3-N4-C5 -176°; N4-C5-N6-C7 47°; C5-N6-C7-O8 -150°; N6-C7-C9-C10 -164°", "relative_energy_kcal_per_mol": 1.80}
{"conformer": "3", "shape": "C1-C2-O3-N4 -179°; C2-O3-N4-C5 175°; N4-C5-N6-C7 -41°; C5-N6-C7-O8 149°; N6-C7-C9-C10 -36°", "relative_energy_kcal_per_mol": 2.12}
{"conformer": "4", "shape": "C1-C2-O3-N4 -75°; C2-O3-N4-C5 173°; N4-C5-N6-C7 -65°; C5-N6-C7-O8 169°; N6-C7-C9-C10 157°", "relative_energy_kcal_per_mol": 2.31}
{"conformer": "5", "shape": "C1-C2-O3-N4 74°; C2-O3-N4-C5 179°; N4-C5-N6-C7 115°; C5-N6-C7-O8 150°; N6-C7-C9-C10 -36°", "relative_energy_kcal_per_mol": 4.04}

C1CCC[C@H]2NCNC[C@H]2CC1:

{"conformer": "1", "shape": "C4 on C5 axial; C11 on C10 equatorial", "relative_energy_kcal_per_mol": 0.00}
{"conformer": "2", "shape": "C4 on C5 axial; C11 on C10 equatorial", "relative_energy_kcal_per_mol": 1.68}
{"conformer": "3", "shape": "differs in other angles", "relative_energy_kcal_per_mol": 3.13}
{"conformer": "4", "shape": "differs in other angles", "relative_energy_kcal_per_mol": 4.33}
{"conformer": "5", "shape": "differs in other angles", "relative_energy_kcal_per_mol": 4.34}

CC(=O)CN[C@H](C(=O)O)[C@@H]1CO1:

{"conformer": "1", "shape": "C1-C2-C4-N5 163°; C2-C4-N5-C6 -108°; C4-N5-C6-C7 -161°; N5-C6-C7-O8 -163°; C6-C7-O9-H20 -3°; hydrogen bond N5-H···O3 2.16 Å; hydrogen bond O9-H···N5 1.93 Å", "relative_energy_kcal_per_mol": 0.00}
{"conformer": "2", "shape": "C1-C2-C4-N5 -165°; C2-C4-N5-C6 86°; C4-N5-C6-C7 86°; N5-C6-C7-O8 -169°; C6-C7-O9-H20 0°; hydrogen bond O9-H···N5 1.87 Å", "relative_energy_kcal_per_mol": 0.43}
{"conformer": "3", "shape": "C1-C2-C4-N5 -177°; C2-C4-N5-C6 68°; C4-N5-C6-C7 -147°; N5-C6-C7-O8 4°; C6-C7-O9-H20 -179°", "relative_energy_kcal_per_mol": 0.57}
{"conformer": "4", "shape": "C1-C2-C4-N5 -173°; C2-C4-N5-C6 70°; C4-N5-C6-C7 -150°; N5-C6-C7-O8 -171°; C6-C7-O9-H20 178°", "relative_energy_kcal_per_mol": 2.14}
{"conformer": "5", "shape": "C1-C2-C4-N5 -178°; C2-C4-N5-C6 66°; C4-N5-C6-C7 -150°; N5-C6-C7-O8 11°; C6-C7-O9-H20 5°; hydrogen bond N5-H···O8 2.16 Å; hydrogen bond O9-H···O12 1.91 Å", "relative_energy_kcal_per_mol": 2.37}

CC(C)(C)c1ccccc1O[C@]12CCCC[C@]13NCC[C@@H]3NCC2:

{"conformer": "1", "shape": "C1-C2-C5-C6 2°; C9-C10-O11-C12 17°; C10-O11-C12-C13 -71°; O11 on C12 axial; C24 on C12 equatorial; N18 on C17 equatorial; C21 on C17 axial; O11 on C12 equatorial; C13 on C12 axial; C16 on C17 equatorial; N18 on C17 axial; C20 on C21 equatorial", "relative_energy_kcal_per_mol": 0.00}
{"conformer": "2", "shape": "C1-C2-C5-C6 -1°; C9-C10-O11-C12 -4°; C10-O11-C12-C13 -65°", "relative_energy_kcal_per_mol": 0.34}
{"conformer": "3", "shape": "C1-C2-C5-C6 -4°; C9-C10-O11-C12 -21°; C10-O11-C12-C13 -57°", "relative_energy_kcal_per_mol": 2.19}
{"conformer": "4", "shape": "C1-C2-C5-C6 122°; C9-C10-O11-C12 12°; C10-O11-C12-C13 -64°", "relative_energy_kcal_per_mol": 2.70}
{"conformer": "5", "shape": "C1-C2-C5-C6 123°; C9-C10-O11-C12 -14°; C10-O11-C12-C13 -59°", "relative_energy_kcal_per_mol": 2.95}

CC(C)(C)c1ccccc1O[C@]12CCCC[C@@]13NCC[C@H]3NCC2:

{"conformer": "1", "shape": "C1-C2-C5-C6 -4°; C9-C10-O11-C12 4°; C10-O11-C12-C13 -66°; O11 on C12 axial; C24 on C12 equatorial; N18 on C17 axial; C21 on C17 equatorial; O11 on C12 axial; C13 on C12 equatorial; C16 on C17 equatorial; N18 on C17 axial; C20 on C21 equatorial", "relative_energy_kcal_per_mol": 0.00}
{"conformer": "2", "shape": "C1-C2-C5-C6 -3°; C9-C10-O11-C12 3°; C10-O11-C12-C13 -68°; O11 on C12 axial; C24 on C12 equatorial; N18 on C17 axial; C21 on C17 equatorial; O11 on C12 axial; C13 on C12 equatorial; C16 on C17 equatorial; N18 on C17 axial; C20 on C21 equatorial", "relative_energy_kcal_per_mol": 0.69}
{"conformer": "3", "shape": "C1-C2-C5-C6 115°; C9-C10-O11-C12 5°; C10-O11-C12-C13 -69°; O11 on C12 axial; C24 on C12 equatorial; N18 on C17 axial; C21 on C17 equatorial; O11 on C12 axial; C13 on C12 equatorial; C16 on C17 equatorial; N18 on C17 axial; C20 on C21 equatorial", "relative_energy_kcal_per_mol": 1.03}
{"conformer": "4", "shape": "C1-C2-C5-C6 -3°; C9-C10-O11-C12 5°; C10-O11-C12-C13 -68°; O11 on C12 axial; C24 on C12 equatorial; N18 on C17 axial; C21 on C17 equatorial; O11 on C12 axial; C13 on C12 equatorial; C16 on C17 equatorial; N18 on C17 axial; C20 on C21 equatorial", "relative_energy_kcal_per_mol": 1.65}
{"conformer": "5", "shape": "C1-C2-C5-C6 -2°; C9-C10-O11-C12 4°; C10-O11-C12-C13 -72°", "relative_energy_kcal_per_mol": 5.73}

CC(C)(C)c1ccccc1O[C@]12CCCC[C@@]13NCC[C@@H]3NCC2:

{"conformer": "1", "shape": "C1-C2-C5-C6 -126°; C9-C10-O11-C12 -1°; C10-O11-C12-C13 -67°", "relative_energy_kcal_per_mol": 0.00}
{"conformer": "2", "shape": "C1-C2-C5-C6 -2°; C9-C10-O11-C12 6°; C10-O11-C12-C13 -71°", "relative_energy_kcal_per_mol": 1.19}